# Calculated geometry (gas phase, Å, at the energy minimum)

30
C12H12F3NO2
C -0.6330 -1.8839 0.2437
C 1.7217 3.9870 -1.4774
C -0.4710 1.6410 0.5043
C -0.0094 2.7847 -0.1361
O 1.6152 -0.9684 2.7996
C -2.0011 -1.7187 -0.3813
F 1.3330 3.9667 -2.7625
C 0.7700 -1.4622 2.1153
H -0.2649 -4.0192 0.6354
H 0.1226 -1.9569 -0.5454
O 0.5596 -2.7974 2.0600
F 1.2428 5.1177 -0.9484
H -2.0310 -0.7777 -0.9423
C 1.5619 0.4925 -0.0579
C -0.5164 -3.1006 1.1527
H -3.2628 -2.8472 -1.5347
N -2.3169 -2.8996 -1.1822
H 2.1888 -0.3880 -0.0096
H -2.7438 -1.6453 0.4163
H -1.0837 -0.5017 1.8241
H -0.6129 3.6802 -0.1569
F 3.0550 4.0784 -1.4793
C 1.2411 2.7738 -0.7395
H 3.0088 1.6314 -1.1577
H -1.4313 -3.2520 1.7287
C -0.2240 -0.7587 1.1949
C 0.3039 0.4850 0.5460
H -1.7114 -2.9413 -1.9923
C 2.0304 1.6285 -0.7006
H -1.4412 1.6520 0.9832

Structure: NC[C@@H]1COC(=O)[C@H]1c1ccc(C(F)(F)F)cc1